## Reaction enthalpies from bond strengths, calculated (isolated molecules, 298.15 K, bond dissociation enthalpies in kJ/mol, machine-learned potential, ±3 kJ/mol)

COc1ccc(CP(=O)(O)O)cc1 + chlorine (ClCl) → hydrogen chloride (Cl) + COc1ccc(C(Cl)P(=O)(O)O)cc1; broken H-C in COc1ccc(CP(=O)(O)O)cc1 370.3, Cl-Cl in chlorine (ClCl) 242.0; formed H-Cl in hydrogen chloride (Cl) 431.1, C-Cl in COc1ccc(C(Cl)P(=O)(O)O)cc1 284.9; ΔH 612.3 - 716.0 = -103.7 kJ/mol